**Computed electron affinities of radicals (gas phase, 298.15 K, from a machine-learned potential, ±0.02 eV)**

| radical | anion | electron affinity (eV) |
| --- | --- | --- |
| C=CC[N]C=Cc1ccc(N)cc1 | C=CC[N-]C=Cc1ccc(N)cc1 | 1.486 |
| C=CCNC=Cc1ccc([NH])cc1 | C=CCNC=Cc1ccc([NH-])cc1 | 1.607 |